## Computed electron affinities of radicals (gas phase, 298.15 K, ±2 kJ/mol)

radical,anion,electron affinity (kJ/mol)
[NH]N(C#COCc1ccccc1)c1ccon1,[NH-]N(C#COCc1ccccc1)c1ccon1,109.6
[C]#Cc1cscc1N(C)C,[C-]#Cc1cscc1N(C)C,298.4
[O]N=Cc1cncnc1,[O-]N=Cc1cncnc1,220.4
Cc1cc(N)nc(C([O])=O)n1,Cc1cc(N)nc(C(=O)[O-])n1,332.3
[C]#CC1CC(C2CC2)CO1,[C-]#CC1CC(C2CC2)CO1,302.0
NCCC([O])CO[N+](=O)[O-],NCCC([O-])CO[N+](=O)[O-],256.0
[C]#CCCOC(=O)OCN,[C-]#CCCOC(=O)OCN,301.2
C=CCCC#C[CH]C(C)=O,C=CCCC#C[CH-]C(C)=O,189.7
[CH2]C(=O)CC#CCCC=C,C=CCCC#CCC([CH2-])=O,197.2
CC(C)C[N]C(=O)C(N)C(C)(C)C,CC(C)C[N-]C(=O)C(N)C(C)(C)C,283.7
CC(C)CNC(=O)[C](N)C(C)(C)C,CC(C)CNC(=O)[C-](N)C(C)(C)C,98.5